Geometry, calculated (gas phase, Å, at the energy minimum)

22
C6H10N2O4
C 1.548 -0.016 -0.363
H -3.187 -0.844 -0.722
C 0.676 -1.144 0.174
H -3.501 0.349 0.557
H 0.777 -1.231 1.253
O -1.342 -0.376 1.958
O 0.772 -0.729 -2.511
C 1.363 0.114 -1.882
H 0.753 2.335 1.905
H -1.007 -1.146 -1.081
O 1.923 1.165 -2.452
O 2.104 2.287 -0.132
N -0.730 -0.981 -0.129
H 1.016 -2.073 -0.276
C -1.650 -0.651 0.799
H 0.129 0.713 1.796
H 2.594 -0.314 -0.234
H -3.637 -1.366 0.913
N 0.782 1.426 1.477
C 1.475 1.337 0.340
C -3.081 -0.629 0.338
H 2.221 1.772 -1.730
SMILES: CC(=O)NC[C@H](C(N)=O)C(=O)O

36
C14H14F2N3O2P
H -0.142 0.846 1.209
H -5.619 1.262 -2.865
C 0.658 0.476 0.582
H -5.912 -1.093 -1.835
H -6.545 2.098 -1.608
O 3.460 0.939 2.703
H 3.479 -0.285 -0.316
N -2.102 -0.754 -3.275
H -6.871 -0.545 -0.448
O 6.738 -2.278 4.083
H 5.764 -0.097 3.979
C 0.423 -0.001 -0.649
F 6.162 1.480 1.896
N 6.463 -1.695 2.854
C -3.223 -0.353 -2.680
C -2.081 0.320 -0.701
F 6.049 -0.320 0.663
H -4.937 2.679 -2.042
H -5.459 -1.569 -0.187
C -0.884 -0.092 -1.296
C 3.245 0.137 0.643
C 5.959 -0.541 3.008
C -5.546 1.786 -1.912
C -0.967 -0.619 -2.585
C -5.862 -0.763 -0.797
C -3.279 0.193 -1.391
H 7.114 -3.126 3.836
N 2.105 1.010 2.397
H 1.258 -0.361 -1.240
P -4.829 0.742 -0.580
H -4.128 -0.475 -3.262
H -2.091 0.739 0.297
H -0.065 -0.950 -3.087
C 1.981 0.534 1.177
C 4.103 0.424 1.644
C 5.582 0.251 1.788
SMILES: CP(C)c1cncc(/C=C/c2cc(C(F)(F)/C=N/O)on2)c1

36
C14H14F2N3O2P
C 2.346 -1.350 5.038
H 0.100 -0.188 -5.763
N 2.451 -1.271 1.432
F 3.410 -0.585 5.412
C 0.751 0.077 0.442
H -2.243 2.719 0.663
F 1.289 -0.934 5.776
H -0.336 -0.662 -4.113
H -3.581 1.308 -5.016
H 1.173 -0.216 -0.510
H 0.311 0.223 3.460
O 2.862 -1.655 2.703
H 0.984 0.498 -4.406
C 2.697 -2.779 5.373
H -0.672 1.188 1.500
H 3.640 -2.955 5.870
N -2.687 3.091 -1.310
N 1.983 -3.804 5.127
C -1.996 2.458 -0.359
C -0.732 1.203 -1.947
C 1.102 -0.334 2.993
C -2.394 2.790 -2.572
C -1.438 1.838 -2.959
P -1.177 1.571 -4.749
H -2.687 0.317 -6.167
C -0.297 0.911 0.521
C 1.408 -0.488 1.608
H -2.849 -0.218 -4.478
C 2.044 -1.084 3.598
O 0.798 -3.468 4.489
C 0.001 0.167 -4.738
H -2.950 3.334 -3.328
H 0.391 -4.324 4.334
C -0.998 1.516 -0.609
H 0.019 0.462 -2.187
C -2.723 0.647 -5.129
SMILES: CP(C)c1cncc(/C=C/c2cc(C(F)(F)/C=N\O)on2)c1